Geometry (computed, isolated molecules, Å, at the energy minimum):

**O=C(O)N1CCN(CO)CC1, C6H12N2O3**

Rotational constants (GHz): 2.642, 0.596, 0.542

23
O=C(O)N1CCN(CO)CC1 C6H12N2O3
O -2.2678 -2.6711 -0.7990
C -1.0782 -2.4336 -0.8004
O -0.1473 -3.4186 -0.8846
N -0.5208 -1.2065 -0.7046
C 0.9004 -0.9335 -0.8409
C 1.3193 0.0873 0.2014
N 0.4952 1.2837 0.0841
C 0.9613 2.3661 0.9013
O 0.9905 2.1098 2.3024
C -0.9079 0.9626 0.3029
C -1.3780 -0.0364 -0.7372
H -0.6624 -4.2308 -0.9247
H 1.0989 -0.5332 -1.8398
H 1.4553 -1.8560 -0.7138
H 1.2391 -0.3590 1.2008
H 2.3601 0.3674 0.0368
H 1.9924 2.5806 0.6309
H 0.3425 3.2402 0.6906
H 0.1022 2.1994 2.6511
H -1.4931 1.8796 0.2140
H -1.0768 0.5344 1.3022
H -2.3969 -0.3582 -0.5457
H -1.3279 0.4257 -1.7278

**O=C(O)N1CCN(Cl)CC1, C5H9ClN2O2**

Rotational constants (GHz): 3.141, 0.584, 0.518

19
O=C(O)N1CCN(Cl)CC1 C5H9ClN2O2
O 0.2586 2.0629 -2.2104
C -0.0943 0.9323 -1.9538
O -0.8185 0.1839 -2.8231
N 0.1535 0.2762 -0.7969
C 1.0123 0.8923 0.1954
C 0.4217 0.6866 1.5785
N 0.2507 -0.7526 1.7945
Cl -0.3975 -0.9837 3.3969
C -0.7158 -1.2931 0.8361
C -0.1486 -1.1236 -0.5632
H -0.9455 0.7560 -3.5869
H 2.0088 0.4439 0.1532
H 1.0916 1.9509 -0.0317
H 1.1031 1.0667 2.3362
H -0.5358 1.2146 1.6610
H -1.6809 -0.7784 0.9150
H -0.8574 -2.3494 1.0539
H 0.7636 -1.7194 -0.6584
H -0.8699 -1.4662 -1.2963